# Conformers (calculated, isolated molecules, atoms numbered as in the SMILES, hydrogens last, from a machine-learned potential, ±0.1 kcal/mol)

## CS/C=C\[C@H](O)[Si](C)(C)C

conformer	shape	energy above the lowest (kcal/mol)
1	C1-S2-C3-C4 152°; C3-C4-C5-O6 -142°; C4-C5-O6-H17 58°; C4-C5-Si7-C8 178°	0.00
2	C1-S2-C3-C4 149°; C3-C4-C5-O6 -144°; C4-C5-O6-H17 -174°; C4-C5-Si7-C8 52°	1.42
3	C1-S2-C3-C4 -129°; C3-C4-C5-O6 33°; C4-C5-O6-H17 -39°; C4-C5-Si7-C8 68°	1.74

## CS/C=C/[C@H](O)c1ccc(C(F)(F)F)cc1

conformer	shape	energy above the lowest (kcal/mol)
1	C1-S2-C3-C4 -154°; C3-C4-C5-O6 -121°; C4-C5-O6-H23 50°; C4-C5-C7-C8 -62°; C9-C10-C11-F12 2°	0.00
2	C1-S2-C3-C4 159°; C3-C4-C5-O6 -113°; C4-C5-O6-H23 49°; C4-C5-C7-C8 -62°; C9-C10-C11-F12 -169°	0.11
3	C1-S2-C3-C4 163°; C3-C4-C5-O6 -114°; C4-C5-O6-H23 47°; C4-C5-C7-C8 -65°; C9-C10-C11-F12 45°	0.12
4	C1-S2-C3-C4 151°; C3-C4-C5-O6 5°; C4-C5-O6-H23 -175°; C4-C5-C7-C8 -111°; C9-C10-C11-F12 142°	0.47
5	C1-S2-C3-C4 -148°; C3-C4-C5-O6 -125°; C4-C5-O6-H23 -173°; C4-C5-C7-C8 78°; C9-C10-C11-F12 -166°	0.96

## CS/C=C/[C@H](O)c1ccc(C)cc1

conformer	shape	energy above the lowest (kcal/mol)
1	C1-S2-C3-C4 153°; C3-C4-C5-O6 8°; C4-C5-O6-H20 -165°; C4-C5-C7-C8 60°	0.00
2	C1-S2-C3-C4 150°; C3-C4-C5-O6 136°; C4-C5-O6-H20 178°; C4-C5-C7-C8 -100°	0.17
3	C1-S2-C3-C4 155°; C3-C4-C5-O6 -113°; C4-C5-O6-H20 47°; C4-C5-C7-C8 92°	0.35
4	C1-S2-C3-C4 175°; C3-C4-C5-O6 -116°; C4-C5-O6-H20 48°; C4-C5-C7-C8 -69°	0.41
5	C1-S2-C3-C4 -145°; C3-C4-C5-O6 -126°; C4-C5-O6-H20 -169°; C4-C5-C7-C8 -100°	0.54

## CS/C=C\[C@H](O)c1ccc(C)cc1

conformer	shape	energy above the lowest (kcal/mol)
1	C1-S2-C3-C4 152°; C3-C4-C5-O6 -144°; C4-C5-O6-H20 -174°; C4-C5-C7-C8 79°	0.00
2	C1-S2-C3-C4 152°; C3-C4-C5-O6 -144°; C4-C5-O6-H20 -174°; C4-C5-C7-C8 -98°	0.00
3	C1-S2-C3-C4 153°; C3-C4-C5-O6 -145°; C4-C5-O6-H20 -174°; C4-C5-C7-C8 -99°	0.01
4	C1-S2-C3-C4 159°; C3-C4-C5-O6 -133°; C4-C5-O6-H20 55°; C4-C5-C7-C8 -72°	0.09
5	C1-S2-C3-C4 156°; C3-C4-C5-O6 -134°; C4-C5-O6-H20 55°; C4-C5-C7-C8 -81°	0.13